**Computed geometry and vibrations (gas phase, Å, at the energy minimum)**

**NCNC(=O)Oc1ccnnn1, C5H7N5O2**

19
C5H7N5O2
N 2.8195 0.2282 2.1958
C 1.7294 -0.6791 2.4252
N 0.4256 -0.2796 1.8954
C 0.2409 -0.2103 0.5671
O 1.0326 -0.5457 -0.2784
O -1.0044 0.3210 0.3133
C -1.4429 0.4458 -0.9706
C -1.1598 -0.4396 -1.9965
C -1.7780 -0.1245 -3.1871
N -2.5876 0.9310 -3.3338
N -2.8126 1.7141 -2.2997
N -2.2460 1.4888 -1.1245
H 2.9865 0.3314 1.2043
H 2.6324 1.1420 2.5840
H 1.9838 -1.6358 1.9773
H 1.5942 -0.8228 3.4938
H -0.2635 0.1509 2.4853
H -0.5100 -1.2885 -1.8779
H -1.6401 -0.7273 -4.0729

Harmonic vibrations (cm^-1): 34, 42, 73, 106, 136, 208, 278, 314, 358, 384, 391, 454, 512, 546, 655, 674, 734, 779, 799, 844, 850, 873, 905, 987, 1000, 1005, 1021, 1090, 1112, 1143, 1170, 1236, 1282, 1298, 1329, 1407, 1419, 1432, 1492, 1537, 1594, 1600, 1672, 1809, 3093, 3147, 3206, 3262, 3519, 3610, 3655
Zero-point energy: 3.848 eV
Entropy at 298.15 K (vibrations below 60 cm^-1 counted as 60): 435.6 J/(mol K)
Rotational constants (GHz): 3.221, 0.438, 0.411

**NCNC(=O)c1ncoc1C=O, C6H7N3O3**

19
C6H7N3O3
N 1.8072 -2.8543 -0.3072
C 0.3968 -2.6786 -0.5329
N -0.1992 -1.4864 0.0638
C 0.1049 -0.2644 -0.4094
O 0.8594 -0.0637 -1.3523
C -0.5547 0.8492 0.3134
N -1.3850 0.6428 1.4046
C -1.7503 1.8354 1.7421
O -1.2478 2.8228 0.9838
C -0.4734 2.1853 0.0592
C 0.2352 2.9812 -0.9519
O 0.1561 4.1869 -1.0007
H 2.0191 -2.8815 0.6803
H 2.3132 -2.0803 -0.7159
H 0.2335 -2.6263 -1.6065
H -0.1465 -3.5332 -0.1383
H -0.8026 -1.5417 0.8675
H -2.3998 2.1235 2.5491
H 0.8339 2.3834 -1.6488

Harmonic vibrations (cm^-1): 46, 63, 96, 128, 134, 195, 202, 268, 283, 327, 382, 420, 510, 540, 598, 650, 663, 764, 802, 811, 860, 882, 948, 960, 999, 1019, 1090, 1142, 1168, 1223, 1260, 1284, 1322, 1373, 1398, 1406, 1416, 1492, 1544, 1556, 1649, 1671, 1729, 1745, 3045, 3087, 3142, 3285, 3518, 3607, 3622
Zero-point energy: 3.863 eV
Entropy at 298.15 K (vibrations below 60 cm^-1 counted as 60): 440.2 J/(mol K)
Rotational constants (GHz): 1.860, 0.558, 0.443

**NCN[C@@]1(C(=O)CC(=O)Cl)CNCS[C@H]1CO, C9H16ClN3O3S**

33
C9H16ClN3O3S
N -1.4483 1.0644 2.2153
C -1.2863 -0.3846 2.2903
N -1.1212 -1.0085 0.9918
C -0.2164 -0.3352 0.0576
C -0.8938 0.9732 -0.4397
O -2.0390 0.8965 -0.8271
C -0.1527 2.2947 -0.4903
C -1.0929 3.3972 -0.8872
O -1.2006 3.8854 -1.9582
Cl -2.1022 3.9826 0.4764
C 1.1406 -0.1368 0.7372
N 2.1386 0.4297 -0.1617
C 2.4733 -0.4389 -1.2707
S 1.0646 -0.5810 -2.3918
C -0.1135 -1.2565 -1.1816
C 0.2006 -2.7197 -0.8685
O 0.2142 -3.5005 -2.0436
H -2.3557 1.3234 1.8483
H -1.3591 1.4867 3.1300
H -0.4002 -0.5783 2.8945
H -2.1219 -0.9008 2.7683
H -2.0236 -1.0730 0.5339
H 0.6348 2.2218 -1.2370
H 0.2923 2.4991 0.4798
H 1.4418 -1.1087 1.1504
H 1.0155 0.5548 1.5690
H 2.9749 0.6522 0.3615
H 3.2762 0.0067 -1.8543
H 2.7837 -1.4433 -0.9603
H -1.0756 -1.2247 -1.6978
H -0.5782 -3.1233 -0.2294
H 1.1479 -2.8077 -0.3285
H 0.7820 -3.0471 -2.6764

Harmonic vibrations (cm^-1): 36, 52, 73, 87, 98, 109, 117, 148, 157, 179, 214, 222, 246, 254, 293, 325, 339, 348, 360, 382, 417, 449, 452, 461, 489, 525, 530, 564, 596, 651, 662, 712, 720, 805, 812, 856, 861, 906, 942, 950, 981, 991, 1007, 1016, 1039, 1053, 1083, 1098, 1101, 1150, 1153, 1175, 1189, 1210, 1220, 1230, 1268, 1290, 1307, 1316, 1319, 1347, 1350, 1380, 1402, 1424, 1426, 1434, 1482, 1487, 1514, 1524, 1528, 1537, 1652, 1746, 1856, 2975, 2988, 3023, 3033, 3067, 3082, 3098, 3101, 3113, 3142, 3160, 3498, 3506, 3531, 3590, 3764
Zero-point energy: 7.275 eV
Entropy at 298.15 K (vibrations below 60 cm^-1 counted as 60): 565.0 J/(mol K)
Rotational constants (GHz): 0.607, 0.271, 0.233